## Calculated effects of one substituent (isolated molecules, 298.15 K, ±0.03 eV)

### Deprotonation enthalpy

substituent: molecule; product; deprotonation enthalpy (eV)
cyanomethyl: N#CCCSC(=O)CC(F)F; N#CCCSC(=O)[CH-]C(F)F; 14.563
chloro: O=C(CC(F)F)SCCl; O=C([CH-]C(F)F)SCCl; 14.624
chloromethyl: O=C(CC(F)F)SCCCl; O=C([CH-]C(F)F)SCCCl; 14.700
dihydroxyboryl: O=C(CC(F)F)SCB(O)O; O=C([CH-]C(F)F)SCB(O)O; 14.837
methoxycarbonyl: COC(=O)CSC(=O)CC(F)F; COC(=O)CSC(=O)[CH-]C(F)F; 14.863
H: CSC(=O)CC(F)F; CSC(=O)[CH-]C(F)F; 15.008

### Hydrolysis of the C(=O)-N bond with O

substituent: molecule; product; reaction enthalpy (eV)
nitro: O=C(C[N+](=O)[O-])NC[N+](=O)[O-]; NC[N+](=O)[O-] + O=C(O)C[N+](=O)[O-]; 0.273
methylsulfonyl: CS(=O)(=O)CNC(=O)C[N+](=O)[O-]; CS(=O)(=O)CN + O=C(O)C[N+](=O)[O-]; 0.305
acetoxy: CC(=O)OCNC(=O)C[N+](=O)[O-]; CC(=O)OCN + O=C(O)C[N+](=O)[O-]; 0.319
methoxy: COCNC(=O)C[N+](=O)[O-]; COCN + O=C(O)C[N+](=O)[O-]; 0.329
ethynyl: C#CCNC(=O)C[N+](=O)[O-]; C#CCN + O=C(O)C[N+](=O)[O-]; 0.338
hydroxymethyl: O=C(C[N+](=O)[O-])NCCO; NCCO + O=C(O)C[N+](=O)[O-]; 0.401
dimethylamino: CN(C)CNC(=O)C[N+](=O)[O-]; CN(C)CN + O=C(O)C[N+](=O)[O-]; 0.444
amino: NCNC(=O)C[N+](=O)[O-]; NCN + O=C(O)C[N+](=O)[O-]; 0.449
phenyl: O=C(C[N+](=O)[O-])NCc1ccccc1; NCc1ccccc1 + O=C(O)C[N+](=O)[O-]; 0.457
cyclopropyl: O=C(C[N+](=O)[O-])NCC1CC1; NCC1CC1 + O=C(O)C[N+](=O)[O-]; 0.463
ethyl: CCCNC(=O)C[N+](=O)[O-]; CCCN + O=C(O)C[N+](=O)[O-]; 0.476
tert-butyl: CC(C)(C)CNC(=O)C[N+](=O)[O-]; CC(C)(C)CN + O=C(O)C[N+](=O)[O-]; 0.507

### Hydrolysis of the C(=O)-O bond with O

bromo: CC(CBr)OC(=O)CC(F)(F)F; CC(O)CBr + O=C(O)CC(F)(F)F; 0.103
phenoxy: CC(COc1ccccc1)OC(=O)CC(F)(F)F; CC(O)COc1ccccc1 + O=C(O)CC(F)(F)F; 0.140
phenyl: CC(Cc1ccccc1)OC(=O)CC(F)(F)F; CC(O)Cc1ccccc1 + O=C(O)CC(F)(F)F; 0.173
dimethylphosphino: CC(CP(C)C)OC(=O)CC(F)(F)F; CC(O)CP(C)C + O=C(O)CC(F)(F)F; 0.181
chloromethyl: CC(CCCl)OC(=O)CC(F)(F)F; CC(O)CCCl + O=C(O)CC(F)(F)F; 0.196
cyclopropyl: CC(CC1CC1)OC(=O)CC(F)(F)F; CC(O)CC1CC1 + O=C(O)CC(F)(F)F; 0.207
H: CC(C)OC(=O)CC(F)(F)F; CC(C)O + O=C(O)CC(F)(F)F; 0.219
allyl: C=CCCC(C)OC(=O)CC(F)(F)F; C=CCCC(C)O + O=C(O)CC(F)(F)F; 0.252